## Conformers (calculated, isolated molecules, atoms numbered as in the SMILES, hydrogens last, ±0.004 eV)

### O=[N+]([O-])[C@@H]1CCO[C@H]1/C=N\c1cnccn1

| conformer | shape | relative energy (eV) |
| --- | --- | --- |
| 1 | O1-N2-C4-C5 -102°; O7-C8-C9-N10 -154°; C9-N10-C11-C12 151° | 0.000 |
| 2 | O1-N2-C4-C5 -99°; O7-C8-C9-N10 -155°; C9-N10-C11-C12 155° | 0.053 |

### CS[C@@H](O)CC(C)=O

| conformer | shape | relative energy (eV) |
| --- | --- | --- |
| 1 | C1-S2-C3-O4 57°; S2-C3-O4-H13 74°; S2-C3-C5-C6 -68°; C3-C5-C6-C7 149°; hydrogen bond O4-H···O8 1.94 Å | 0.000 |
| 2 | C1-S2-C3-O4 62°; S2-C3-O4-H13 -173°; S2-C3-C5-C6 178°; C3-C5-C6-C7 -177°; hydrogen bond O4-H···O8 2.10 Å | 0.027 |
| 3 | C1-S2-C3-O4 -59°; S2-C3-O4-H13 -176°; S2-C3-C5-C6 176°; C3-C5-C6-C7 -169°; hydrogen bond O4-H···O8 2.02 Å | 0.063 |
| 4 | C1-S2-C3-O4 -69°; S2-C3-O4-H13 -47°; S2-C3-C5-C6 51°; C3-C5-C6-C7 58° | 0.080 |
| 5 | C1-S2-C3-O4 68°; S2-C3-O4-H13 49°; S2-C3-C5-C6 76°; C3-C5-C6-C7 -149° | 0.088 |

18
CS[C@@H](O)CC(C)=O conformer 1, 0.000 eV
C 2.277 0.168 -2.164
S 1.418 -0.576 -0.769
C 0.477 0.895 -0.237
O -0.335 1.429 -1.242
C -0.307 0.517 1.015
C -1.420 -0.483 0.765
C -1.740 -1.428 1.886
O -2.037 -0.499 -0.281
H 2.974 0.932 -1.824
H 1.555 0.599 -2.851
H 2.829 -0.624 -2.662
H 1.205 1.667 0.009
H -1.084 0.822 -1.331
H -0.784 1.420 1.408
H 0.369 0.142 1.784
H -1.845 -0.881 2.823
H -2.647 -1.981 1.663
H -0.905 -2.120 2.008

18
CS[C@@H](O)CC(C)=O conformer 2, 0.027 eV
C -2.990 1.148 -1.222
S -1.226 1.153 -1.584
C -0.671 0.168 -0.187
O -1.239 -1.122 -0.270
C 0.846 0.112 -0.212
C 1.412 -0.664 0.957
C 2.910 -0.720 1.064
O 0.692 -1.217 1.765
H -3.185 1.627 -0.264
H -3.363 0.129 -1.216
H -3.479 1.713 -2.011
H -1.005 0.663 0.731
H -0.995 -1.560 0.554
H 1.273 1.118 -0.202
H 1.181 -0.366 -1.137
H 3.199 -1.297 1.937
H 3.325 -1.174 0.164
H 3.316 0.289 1.132

18
CS[C@@H](O)CC(C)=O conformer 3, 0.063 eV
C -0.452 2.351 -1.662
S -1.035 2.378 0.043
C -1.078 0.612 0.391
O -1.951 -0.020 -0.517
C 0.303 -0.027 0.361
C 0.284 -1.489 0.753
C 1.618 -2.133 1.011
O -0.755 -2.112 0.855
H 0.598 2.075 -1.730
H -0.572 3.363 -2.042
H -1.065 1.673 -2.249
H -1.474 0.561 1.410
H -1.985 -0.944 -0.234
H 0.987 0.509 1.021
H 0.721 0.034 -0.647
H 2.066 -1.689 1.900
H 2.296 -1.940 0.179
H 1.495 -3.201 1.157

18
CS[C@@H](O)CC(C)=O conformer 4, 0.080 eV
C 1.085 -0.939 1.939
S 0.859 -1.588 0.270
C -0.756 -0.878 -0.147
O -1.815 -1.448 0.592
C -0.844 0.622 0.085
C 0.282 1.401 -0.560
C 0.454 1.268 -2.051
O 1.006 2.108 0.106
H 0.190 -1.114 2.531
H 1.329 0.120 1.914
H 1.912 -1.493 2.374
H -0.860 -1.108 -1.212
H -1.705 -2.402 0.566
H -0.838 0.824 1.153
H -1.800 0.965 -0.319
H -0.504 1.359 -2.562
H 1.147 2.023 -2.407
H 0.858 0.279 -2.273

### C=CCC(=O)CC(=O)Cc1ccccc1

| conformer | shape | relative energy (eV) |
| --- | --- | --- |
| 1 | C1-C2-C3-C4 117°; C2-C3-C4-O5 117°; C3-C4-C6-C7 163°; C4-C6-C7-O8 131°; C6-C7-C9-C10 -32° | 0.000 |
| 2 | C1-C2-C3-C4 126°; C2-C3-C4-O5 2°; C3-C4-C6-C7 -141°; C4-C6-C7-O8 -143°; C6-C7-C9-C10 35° | 0.010 |
| 3 | C1-C2-C3-C4 112°; C2-C3-C4-O5 -140°; C3-C4-C6-C7 61°; C4-C6-C7-O8 -111°; C6-C7-C9-C10 -90° | 0.032 |
| 4 | C1-C2-C3-C4 114°; C2-C3-C4-O5 -99°; C3-C4-C6-C7 -171°; C4-C6-C7-O8 -120°; C6-C7-C9-C10 42° | 0.032 |

### CC/C=C/[S@@](C)=O

| conformer | shape | relative energy (eV) |
| --- | --- | --- |
| 1 | C1-C2-C3-C4 -1°; C3-C4-S5-C6 -118° | 0.000 |
| 2 | C1-C2-C3-C4 -120°; C3-C4-S5-C6 -118° | 0.008 |
| 3 | C1-C2-C3-C4 119°; C3-C4-S5-C6 -118° | 0.009 |
| 4 | C1-C2-C3-C4 -1°; C3-C4-S5-C6 121° | 0.057 |
| 5 | C1-C2-C3-C4 -120°; C3-C4-S5-C6 123° | 0.063 |

17
CC/C=C/[S@@](C)=O conformer 1, 0.000 eV
C 1.737 1.484 0.991
C 0.493 0.972 1.696
C -0.521 0.322 0.807
C -0.415 0.178 -0.511
S -1.753 -0.559 -1.414
C -0.816 -1.969 -2.021
O -2.722 -1.085 -0.425
H 1.485 2.245 0.251
H 2.262 0.677 0.480
H 2.426 1.930 1.705
H 0.772 0.254 2.472
H 0.001 1.792 2.225
H -1.422 -0.068 1.270
H 0.413 0.539 -1.109
H -1.489 -2.559 -2.638
H 0.024 -1.613 -2.617
H -0.474 -2.542 -1.163

17
CC/C=C/[S@@](C)=O conformer 2, 0.008 eV
C -1.944 1.537 0.921
C -0.742 1.806 0.018
C -0.246 0.551 -0.626
C 0.977 0.052 -0.469
S 1.442 -1.423 -1.338
C 1.753 -2.417 0.129
O 0.218 -1.971 -1.968
H -2.318 2.463 1.355
H -2.754 1.074 0.360
H -1.673 0.864 1.734
H 0.061 2.275 0.588
H -1.035 2.510 -0.765
H -0.934 -0.009 -1.252
H 1.758 0.528 0.113
H 2.536 -1.950 0.725
H 2.077 -3.397 -0.213
H 0.823 -2.491 0.688

17
CC/C=C/[S@@](C)=O conformer 3, 0.009 eV
C -0.043 2.907 -0.274
C 0.579 1.584 -0.714
C 0.160 0.457 0.175
C -0.511 -0.618 -0.229
S -1.025 -1.830 0.961
C -0.059 -3.185 0.278
O -0.402 -1.473 2.256
H -1.129 2.860 -0.332
H 0.227 3.138 0.756
H 0.299 3.726 -0.905
H 1.667 1.671 -0.681
H 0.307 1.363 -1.747
H 0.402 0.523 1.233
H -0.838 -0.783 -1.249
H 0.992 -2.908 0.323
H -0.254 -4.058 0.895
H -0.373 -3.373 -0.748

17
CC/C=C/[S@@](C)=O conformer 4, 0.057 eV
C 0.132 1.294 2.086
C 1.019 0.089 1.822
C 0.960 -0.446 0.425
C 0.205 0.038 -0.561
S 0.290 -0.682 -2.175
C -1.450 -1.122 -2.278
O 0.488 0.421 -3.144
H -0.917 1.054 1.918
H 0.396 2.126 1.434
H 0.238 1.627 3.116
H 2.061 0.335 2.043
H 0.762 -0.723 2.507
H 1.593 -1.301 0.207
H -0.438 0.905 -0.471
H -1.612 -1.539 -3.269
H -1.682 -1.858 -1.510
H -2.043 -0.218 -2.151

### CC/C=C\[S@@](C)=O

| conformer | shape | relative energy (eV) |
| --- | --- | --- |
| 1 | C1-C2-C3-C4 123°; C3-C4-S5-C6 119° | 0.000 |
| 2 | C1-C2-C3-C4 -108°; C3-C4-S5-C6 116° | 0.006 |
| 3 | C1-C2-C3-C4 -117°; C3-C4-S5-C6 -122° | 0.035 |
| 4 | C1-C2-C3-C4 101°; C3-C4-S5-C6 -171° | 0.035 |

17
CC/C=C\[S@@](C)=O conformer 1, 0.000 eV
C -0.253 -1.720 2.192
C 0.402 -1.206 0.912
C -0.626 -0.849 -0.115
C -0.785 0.328 -0.723
S 0.197 1.763 -0.373
C 0.878 1.918 -2.029
O -0.751 2.891 -0.211
H -0.882 -0.950 2.637
H -0.879 -2.589 1.988
H 0.500 -2.009 2.923
H 1.049 -1.985 0.502
H 1.035 -0.348 1.129
H -1.325 -1.640 -0.375
H -1.587 0.515 -1.430
H 0.054 2.016 -2.733
H 1.488 1.045 -2.255
H 1.485 2.821 -2.037

17
CC/C=C\[S@@](C)=O conformer 2, 0.006 eV
C -0.415 1.073 -2.114
C -0.375 1.553 -0.663
C 0.831 1.031 0.052
C 0.860 0.087 0.995
S -0.587 -0.686 1.670
C -0.197 -2.334 1.065
O -0.395 -0.729 3.139
H -1.258 1.511 -2.643
H -0.510 -0.012 -2.157
H 0.497 1.349 -2.643
H -0.341 2.644 -0.648
H -1.284 1.250 -0.146
H 1.784 1.450 -0.257
H 1.780 -0.233 1.472
H -0.203 -2.330 -0.023
H -0.964 -3.002 1.449
H 0.779 -2.622 1.452

17
CC/C=C\[S@@](C)=O conformer 3, 0.035 eV
C -0.883 2.196 -1.397
C -0.421 0.743 -1.300
C -1.050 0.068 -0.120
C -0.473 -0.447 0.969
S 1.244 -0.428 1.416
C 1.410 -2.216 1.540
O 2.088 -0.008 0.275
H -1.970 2.265 -1.435
H -0.540 2.764 -0.533
H -0.483 2.668 -2.292
H 0.660 0.686 -1.242
H -0.736 0.208 -2.200
H -2.135 0.017 -0.143
H -1.079 -0.863 1.766
H 1.192 -2.651 0.567
H 0.734 -2.595 2.303
H 2.442 -2.408 1.825

17
CC/C=C\[S@@](C)=O conformer 4, 0.035 eV
C -0.492 2.345 -0.763
C -1.145 0.981 -0.992
C -0.121 -0.063 -1.307
C 0.355 -0.976 -0.458
S -0.227 -1.035 1.228
C 0.995 -2.226 1.789
O 0.103 0.258 1.878
H -1.250 3.110 -0.606
H 0.147 2.301 0.116
H 0.112 2.638 -1.622
H -1.716 0.703 -0.106
H -1.845 1.042 -1.827
H 0.302 -0.040 -2.306
H 1.117 -1.688 -0.748
H 0.858 -3.162 1.250
H 1.988 -1.813 1.622
H 0.821 -2.375 2.851

### N[C@@H](OC(F)(F)F)C(=O)NCB(O)O

| conformer | shape | relative energy (eV) |
| --- | --- | --- |
| 1 | H15-N1-C2-O3 95°; N1-C2-O3-C4 -91°; C2-O3-C4-F5 173°; N1-C2-C8-O9 39°; C2-C8-N10-C11 -173°; hydrogen bond N1-H···O9 2.20 Å; hydrogen bond O13-H···O9 1.83 Å | 0.000 |
| 2 | H15-N1-C2-O3 94°; N1-C2-O3-C4 -91°; C2-O3-C4-F5 173°; N1-C2-C8-O9 42°; C2-C8-N10-C11 -172°; hydrogen bond N1-H···O9 2.22 Å; hydrogen bond O13-H···O9 1.81 Å | 0.001 |
| 3 | H15-N1-C2-O3 -71°; N1-C2-O3-C4 -106°; C2-O3-C4-F5 -64°; N1-C2-C8-O9 -30°; C2-C8-N10-C11 -180°; hydrogen bond O13-H···O9 1.84 Å | 0.001 |
| 4 | H15-N1-C2-O3 56°; N1-C2-O3-C4 -100°; C2-O3-C4-F5 175°; N1-C2-C8-O9 -24°; C2-C8-N10-C11 170° | 0.096 |
| 5 | H15-N1-C2-O3 -61°; N1-C2-O3-C4 -148°; C2-O3-C4-F5 -175°; N1-C2-C8-O9 88°; C2-C8-N10-C11 -180° | 0.157 |